Calculated positions (Å), relaxed positions (Å), forces (eV/Å, ±0.009) and work on the way back, half of force times distance (eV), a distorted molecule. Atoms in the order of the SMILES, hydrogens last

N#CCC(=O)/C=C\Br

atom x y z x0 y0 z0 Fx Fy Fz work
N1 -2.757 1.254 -0.439 -2.757 1.254 -0.439 0.011 0.008 0.037 0.000
C2 -1.740 1.321 0.106 -1.740 1.321 0.106 0.022 -0.071 -0.126 0.000
C3 -0.443 1.365 0.773 -0.443 1.365 0.773 0.880 -0.067 -0.131 0.000
C4 0.605 0.432 0.154 0.605 0.432 0.154 6.424 1.714 -0.466 0.000
O5 1.986 0.873 0.085 1.755 0.800 0.096 -8.169 -2.506 0.460 1.038
C6 0.124 -0.894 -0.284 0.124 -0.894 -0.284 0.714 1.018 0.272 0.000
C7 0.873 -1.901 -0.746 0.873 -1.901 -0.746 0.363 -0.246 -0.141 0.000
Br8 2.722 -1.908 -0.977 2.722 -1.908 -0.977 -0.193 0.000 0.021 0.000
H9 -0.578 1.068 1.815 -0.578 1.068 1.815 0.021 0.013 0.004 0.000
H10 -0.042 2.375 0.758 -0.042 2.375 0.758 -0.019 0.040 0.031 0.000
H11 -0.940 -1.076 -0.225 -0.940 -1.076 -0.225 -0.037 0.098 0.040 0.000
H12 0.420 -2.838 -1.030 0.420 -2.838 -1.030 -0.018 -0.002 0.000 0.000

Sum of the work: 1.038 eV. Energy above the relaxed shape: 1.364 eV